Conformers (calculated, isolated molecules, atoms numbered as in the SMILES, hydrogens last, ±0.1 kcal/mol)

CC(=O)Oc1cccc2cc(N)[nH]c12:

conformer: shape, energy above the lowest (kcal/mol)
- 1: C1-C2-O4-C5 -175°; C2-O4-C5-C6 137°; C10-C11-N12-H22 8°; hydrogen bond N13-H···O3 2.06 Å, 0.00
- 2: C1-C2-O4-C5 -175°; C2-O4-C5-C6 139°; C10-C11-N12-H22 -20°; hydrogen bond N13-H···O3 2.05 Å, 0.68
- 3: C1-C2-O4-C5 -179°; C2-O4-C5-C6 -56°; C10-C11-N12-H22 2°, 2.11
- 4: C1-C2-O4-C5 -6°; C2-O4-C5-C6 95°; C10-C11-N12-H22 -6°, 3.89
- 5: C1-C2-O4-C5 -3°; C2-O4-C5-C6 91°; C10-C11-N12-H22 6°, 4.20

CC(=O)Oc1cccc2cc(S(C)(=O)=O)[nH]c12:

- 1: C1-C2-O4-C5 -176°; C2-O4-C5-C6 134°; C10-C11-S12-C13 -85°; hydrogen bond N16-H···O3 2.28 Å, 0.00
- 2: C1-C2-O4-C5 180°; C2-O4-C5-C6 59°; C10-C11-S12-C13 -84°, 0.84
- 3: C1-C2-O4-C5 -179°; C2-O4-C5-C6 70°; C10-C11-S12-C13 -84°, 0.84
- 4: C1-C2-O4-C5 179°; C2-O4-C5-C6 54°; C10-C11-S12-C13 84°, 0.98

CC(=O)c1cc2cccc(Br)c2[nH]1:

- 1: C1-C2-C4-C5 0°, 0.00
- 2: C1-C2-C4-C5 180°, 3.74